Electron affinities of radicals (calculated, isolated molecules, 298.15 K, machine-learned potential, ±2 kJ/mol):

| radical | anion | electron affinity (kJ/mol) |
| --- | --- | --- |
| CCN1CC[C](C(C)=O)CC1 | CCN1CC[C-](C(C)=O)CC1 | 151 |
| [CH2]C(=O)C1CCN(CC)CC1 | [CH2-]C(=O)C1CCN(CC)CC1 | 183 |
| [CH2]S(=O)(=O)c1nn[nH]n1 | [CH2-]S(=O)(=O)c1nn[nH]n1 | 261 |
| CS(=O)(=O)C1=N[N]N=N1 | CS(=O)(=O)c1nn[n-]n1 | 480 |
| CC[N]C(=O)CCl | CC[N-]C(=O)CCl | 287 |
| CCNC(=O)[CH]Cl | CCNC(=O)[CH-]Cl | 164 |
| COC(=O)[C](O)C(F)(F)F | COC(=O)[C-](O)C(F)(F)F | 196 |
| COC(=O)C([O])C(F)(F)F | COC(=O)C([O-])C(F)(F)F | 298 |
| CC(C[Si](C)(C)C)OC(=O)[CH]N(C)C | CC(C[Si](C)(C)C)OC(=O)[CH-]N(C)C | 130 |
| CCCC=N[CH]C(=O)O | CCCC=N[CH-]C(=O)O | 193 |
| CCCC=NCC([O])=O | CCCC=NCC(=O)[O-] | 348 |
| COC(=N)CCC[O] | COC(=N)CCC[O-] | 229 |